Electron affinities of radicals, computed (isolated molecules, 298.15 K, machine-learned potential, ±1.8 kJ/mol)

radical: anion; electron affinity (kJ/mol)
C[CH]C(=O)NC: C[CH-]C(=O)NC; 120.4
CCC(=O)[N]C: CCC(=O)[N-]C; 247.4